# Computed acidities of N#CCSCC(F)(F)F (isolated molecules, 298.15 K, ±0.02 eV)

{"ion_formed": "N#C[CH-]SCC(F)(F)F", "atom": "C", "deprotonation_enthalpy_ev": 15.122}